Reaction enthalpies from bond strengths, calculated (gas phase, 298.15 K, bond dissociation enthalpies in kJ/mol, from a machine-learned potential, ±2 kJ/mol):

CN(CBr)C(=O)CCl + CCl (chloromethane) → CBr (bromomethane) + CN(CCl)C(=O)CCl
Broken: Br-C in CN(CBr)C(=O)CCl 272.2, C-Cl in CCl (chloromethane) 349.7
Formed: Br-C in CBr (bromomethane) 293.5, C-Cl in CN(CCl)C(=O)CCl 328.4
ΔH = 621.9 - 621.9 = 0.0 kJ/mol

CNCC(C)=O + F (hydrogen fluoride) → CF (fluoromethane) + CNCC=O
Broken: C-C in CNCC(C)=O 350.8, F-H in F (hydrogen fluoride) 570.3
Formed: C-F in CF (fluoromethane) 461.5, C-H in CNCC=O 369.1
ΔH = 921.1 - 830.6 = 90.5 kJ/mol

N=C(C=O)Cc1ccccc1 + OO (hydrogen peroxide) → N=C(O)Cc1ccccc1 + O=CO (formic acid)
Broken: C-C in N=C(C=O)Cc1ccccc1 348.0, O-O in OO (hydrogen peroxide) 209.5
Formed: C-O in N=C(O)Cc1ccccc1 457.9, C-O in O=CO (formic acid) 456.8
ΔH = 557.5 - 914.7 = -357.2 kJ/mol

CSCC(=N)B(O)O + ClCl (chlorine) → N=C(CSCCl)B(O)O + Cl (hydrogen chloride)
Broken: C-H in CSCC(=N)B(O)O 395.7, Cl-Cl in ClCl (chlorine) 242.0
Formed: C-Cl in N=C(CSCCl)B(O)O 314.2, H-Cl in Cl (hydrogen chloride) 431.1
ΔH = 637.7 - 745.3 = -107.6 kJ/mol

O=C(C=C[N+](=O)[O-])CO + [H][H] (hydrogen) → O=CC=C[N+](=O)[O-] + CO (methanol)
Broken: C-C in O=C(C=C[N+](=O)[O-])CO 311.8, H-H in [H][H] (hydrogen) 435.4
Formed: C-H in O=CC=C[N+](=O)[O-] 344.1, C-H in CO (methanol) 401.6
ΔH = 747.2 - 745.7 = 1.5 kJ/mol

O=C(O)c1cccnc1OO + N (ammonia) → NC(=O)O + OOc1ccccn1 (2-hydroperoxypyridine)
Broken: C-C in O=C(O)c1cccnc1OO 440.1, N-H in N (ammonia) 448.6
Formed: C-N in NC(=O)O 435.2, C-H in OOc1ccccn1 (2-hydroperoxypyridine) 483.5
ΔH = 888.7 - 918.7 = -30.0 kJ/mol